# Reaction enthalpies from bond strengths (computed, isolated molecules, 298.15 K, bond dissociation enthalpies in kJ/mol, machine-learned potential, ±2 kJ/mol)

COC(=S)CC(C)C + OO -> COO + CC(C)CC(O)=S; broken O-C in COC(=S)CC(C)C 400.4, O-O in OO 209.5; formed O-O in COO 184.3, C-O in CC(C)CC(O)=S 436.7; ΔH 609.9 - 621.0 = -11.1 kJ/mol